Calculated electron affinities of radicals (gas phase, 298.15 K, ±0.5 kcal/mol)

radical	anion	electron affinity (kcal/mol)
[CH2]S(=O)(=O)CCCCBr	[CH2-]S(=O)(=O)CCCCBr	56.3
CS(=O)(=O)[CH]CCCBr	CS(=O)(=O)[CH-]CCCBr	51.3